## Molecules in contact, computed (gas phase, best geometry found, against the relaxed molecules far apart, ±0.4 kJ/mol)

pair,binding energy (kJ/mol),closest contact
CCC(C)(C)C with C#C (acetylene),5,H···H 2.44 Å
CC#C[SiH2]C with c1ccccc1 (benzene),15,H···C 2.91 Å
CC=O (acetaldehyde) with COC=O (methyl formate),20,O···H 2.42 Å